Vibrations of CS(=O)(=O)/C=C\CC1CC1, C7H12O2S (computed, isolated molecules, harmonic):

Vibrational wavenumbers, cm⁻¹: 21, 64, 70, 140, 188, 221, 253, 280, 343, 359, 374, 423, 479, 542, 593, 701, 732, 788, 813, 821, 848, 906, 958, 975, 976, 981, 1020, 1034, 1058, 1090, 1135, 1146, 1172, 1206, 1227, 1246, 1291, 1317, 1351, 1368, 1397, 1426, 1459, 1463, 1475, 1486, 1520, 1673, 3031, 3058, 3122, 3138, 3144, 3149, 3156, 3164, 3174, 3197, 3231, 3246
Zero-point energy: 479.8 kJ/mol
Entropy at 298.15 K (vibrations below 60 cm^-1 counted as 60): 431.9 J/(mol K)
Rotational constants (GHz): 2.366, 0.656, 0.620